Conformers, calculated (isolated molecules, atoms numbered as in the SMILES, hydrogens last, ±0.004 eV)

**c1csc(N2CCN=N2)c1**

| conformer | shape | relative energy (eV) |
| --- | --- | --- |
| 1 | S3-C4-N5-C6 -161° | 0.000 |
| 2 | S3-C4-N5-C6 24° | 0.042 |

17
c1csc(N2CCN=N2)c1 conformer 1, 0.000 eV
C 2.813 0.410 0.548
C 2.575 1.685 0.961
S 0.925 2.132 0.762
C 0.551 0.584 0.104
N -0.731 0.288 -0.345
C -1.178 -1.088 -0.520
C -2.678 -0.843 -0.606
N -2.866 0.471 0.056
N -1.769 1.045 0.169
C 1.644 -0.235 0.049
H 3.783 -0.060 0.597
H 3.269 2.390 1.386
H -0.758 -1.521 -1.422
H -0.893 -1.693 0.346
H -3.019 -0.732 -1.635
H -3.289 -1.591 -0.111
H 1.619 -1.242 -0.339

17
c1csc(N2CCN=N2)c1 conformer 2, 0.042 eV
C 1.260 2.727 0.179
C 2.387 1.980 0.011
S 2.010 0.324 -0.251
C 0.319 0.643 -0.136
N -0.586 -0.401 -0.322
C -0.226 -1.798 -0.108
C -1.620 -2.402 -0.055
N -2.491 -1.256 0.306
N -1.877 -0.188 0.137
C 0.061 1.965 0.096
H 1.280 3.790 0.361
H 3.416 2.296 0.032
H 0.322 -1.914 0.832
H 0.378 -2.173 -0.929
H -1.954 -2.760 -1.029
H -1.743 -3.195 0.675
H -0.935 2.360 0.201

**NCNC(=S)N[N+](=O)[O-]**

| conformer | shape | relative energy (eV) |
| --- | --- | --- |
| 1 | H10-N1-C2-N3 -64°; N1-C2-N3-C4 74°; C2-N3-C4-S5 0°; N3-C4-N6-N7 3°; C4-N6-N7-O8 -3°; hydrogen bond N3-H···O8 1.89 Å | 0.000 |
| 2 | H10-N1-C2-N3 -63°; N1-C2-N3-C4 -180°; C2-N3-C4-S5 0°; N3-C4-N6-N7 4°; C4-N6-N7-O8 -5°; hydrogen bond N3-H···O8 1.90 Å | 0.086 |
| 3 | H10-N1-C2-N3 141°; N1-C2-N3-C4 171°; C2-N3-C4-S5 0°; N3-C4-N6-N7 12°; C4-N6-N7-O8 169°; hydrogen bond N3-H···O9 1.94 Å | 0.089 |
| 4 | H10-N1-C2-N3 64°; N1-C2-N3-C4 121°; C2-N3-C4-S5 166°; N3-C4-N6-N7 -69°; C4-N6-N7-O8 -153°; hydrogen bond N1-H···O9 2.27 Å | 0.284 |
| 5 | H10-N1-C2-N3 -56°; N1-C2-N3-C4 125°; C2-N3-C4-S5 -163°; N3-C4-N6-N7 66°; C4-N6-N7-O8 152° | 0.307 |

15
NCNC(=S)N[N+](=O)[O-] conformer 1, 0.000 eV
N 1.105 -1.490 1.817
C 0.205 -1.678 0.718
N -0.313 -0.455 0.089
C 0.441 0.307 -0.691
S 2.027 0.039 -1.091
N -0.140 1.454 -1.248
N -1.397 1.980 -1.070
O -2.193 1.376 -0.364
O -1.601 3.025 -1.651
H 1.947 -1.026 1.503
H 0.688 -0.940 2.554
H -0.669 -2.231 1.050
H 0.715 -2.247 -0.055
H -1.262 -0.152 0.257
H 0.448 2.039 -1.820

15
NCNC(=S)N[N+](=O)[O-] conformer 2, 0.086 eV
N 1.761 1.516 -1.391
C 1.164 0.219 -1.337
N 0.219 0.074 -0.218
C -0.438 -1.054 0.006
S -0.327 -2.437 -0.895
N -1.303 -1.104 1.108
N -1.660 -0.114 1.989
O -1.118 0.980 1.894
O -2.498 -0.431 2.808
H 1.089 2.252 -1.549
H 2.313 1.730 -0.574
H 0.629 0.016 -2.262
H 1.933 -0.543 -1.230
H 0.062 0.852 0.406
H -1.827 -1.955 1.245

15
NCNC(=S)N[N+](=O)[O-] conformer 3, 0.089 eV
N -0.619 -2.424 0.600
C -1.008 -1.061 0.870
N -0.059 -0.192 0.185
C -0.237 1.115 0.088
S -1.512 1.970 0.711
N 0.743 1.867 -0.576
N 1.793 1.433 -1.353
O 2.362 2.306 -1.977
O 2.080 0.246 -1.340
H -0.740 -3.011 1.409
H -1.143 -2.823 -0.163
H -2.009 -0.795 0.528
H -0.964 -0.859 1.940
H 0.768 -0.619 -0.207
H 0.544 2.846 -0.714

15
NCNC(=S)N[N+](=O)[O-] conformer 4, 0.284 eV
N -1.940 0.299 -1.149
C -1.071 0.911 -0.191
N -0.635 0.049 0.919
C 0.601 -0.297 1.275
S 1.014 -0.996 2.708
N 1.642 0.049 0.364
N 1.724 -0.613 -0.874
O 2.841 -0.673 -1.343
O 0.697 -1.030 -1.369
H -2.824 0.031 -0.743
H -1.507 -0.512 -1.563
H -0.176 1.278 -0.681
H -1.587 1.762 0.253
H -1.331 -0.224 1.595
H 2.552 -0.033 0.798

**C=C[C@@H](CC(C)=O)OC/C=C/NC(C)=O**

| conformer | shape | relative energy (eV) |
| --- | --- | --- |
| 1 | C1-C2-C3-C4 119°; C2-C3-C4-C5 -178°; C3-C4-C5-C6 -117°; C2-C3-O8-C9 75°; C3-O8-C9-C10 178° | 0.000 |
| 2 | C1-C2-C3-C4 122°; C2-C3-C4-C5 65°; C3-C4-C5-C6 98°; C2-C3-O8-C9 66°; C3-O8-C9-C10 69° | 0.000 |
| 3 | C1-C2-C3-C4 115°; C2-C3-C4-C5 -173°; C3-C4-C5-C6 -159°; C2-C3-O8-C9 105°; C3-O8-C9-C10 -65° | 0.016 |
| 4 | C1-C2-C3-C4 109°; C2-C3-C4-C5 -74°; C3-C4-C5-C6 160°; C2-C3-O8-C9 68°; C3-O8-C9-C10 175° | 0.024 |
| 5 | C1-C2-C3-C4 110°; C2-C3-C4-C5 -74°; C3-C4-C5-C6 162°; C2-C3-O8-C9 70°; C3-O8-C9-C10 -179° | 0.050 |

**C/N=C(\F)CC(C)C**

| conformer | shape | relative energy (eV) |
| --- | --- | --- |
| 1 | N2-C3-C5-C6 119°; C3-C5-C6-C7 177° | 0.000 |
| 2 | N2-C3-C5-C6 89°; C3-C5-C6-C7 60° | 0.038 |
| 3 | N2-C3-C5-C6 99°; C3-C5-C6-C7 63° | 0.051 |

**CS(=O)(=O)C[C@@H](N)c1ccco1**

| conformer | shape | relative energy (eV) |
| --- | --- | --- |
| 1 | C1-S2-C5-C6 -75°; S2-C5-C6-N7 -62°; C5-C6-N7-H19 46°; C5-C6-C8-C9 -129°; hydrogen bond N7-H···O3 2.13 Å | 0.000 |
| 2 | C1-S2-C5-C6 -78°; S2-C5-C6-N7 72°; C5-C6-N7-H19 -170°; C5-C6-C8-C9 120° | 0.010 |
| 3 | C1-S2-C5-C6 -177°; S2-C5-C6-N7 77°; C5-C6-N7-H19 -175°; C5-C6-C8-C9 -106°; hydrogen bond N7-H···O3 2.21 Å | 0.013 |
| 4 | C1-S2-C5-C6 77°; S2-C5-C6-N7 172°; C5-C6-N7-H19 176°; C5-C6-C8-C9 127° | 0.051 |
| 5 | C1-S2-C5-C6 -178°; S2-C5-C6-N7 73°; C5-C6-N7-H19 69°; C5-C6-C8-C9 114°; hydrogen bond N7-H···O4 2.26 Å | 0.076 |

**O=C(Nc1ccnc2ccccc12)c1nccnn1**

| conformer | shape | relative energy (eV) |
| --- | --- | --- |
| 1 | O1-C2-N3-C4 0°; C2-N3-C4-C5 0°; O1-C2-C14-N15 0°; hydrogen bond N3-H···N19 2.08 Å | 0.000 |
| 2 | O1-C2-N3-C4 0°; C2-N3-C4-C5 0°; O1-C2-C14-N15 -180°; hydrogen bond N3-H···N15 2.10 Å | 0.078 |
| 3 | O1-C2-N3-C4 9°; C2-N3-C4-C5 123°; O1-C2-C14-N15 10° | 0.162 |
| 4 | O1-C2-N3-C4 9°; C2-N3-C4-C5 123°; O1-C2-C14-N15 -169° | 0.233 |